## Deprotonation enthalpy by substituent, calculated (gas phase, 298.15 K, ±2 kJ/mol)

{"substituent": "nitro", "molecule": "COCC#CC[N+](=O)[O-]", "product": "COCC#C[CH-][N+](=O)[O-]", "deprotonation_enthalpy_kj_per_mol": 1412}
{"substituent": "acetyl", "molecule": "COCC#CCC(C)=O", "product": "COCC#C[CH-]C(C)=O", "deprotonation_enthalpy_kj_per_mol": 1450}
{"substituent": "methylsulfonyl", "molecule": "COCC#CCS(C)(=O)=O", "product": "COCC#C[CH-]S(C)(=O)=O", "deprotonation_enthalpy_kj_per_mol": 1453}
{"substituent": "carboxy", "molecule": "COCC#CCC(=O)O", "product": "COCC#C[CH-]C(=O)O", "deprotonation_enthalpy_kj_per_mol": 1454}
{"substituent": "carbamoyl", "molecule": "COCC#CCC(N)=O", "product": "COCC#C[CH-]C(N)=O", "deprotonation_enthalpy_kj_per_mol": 1475}
{"substituent": "cyano", "molecule": "COCC#CCC#N", "product": "COCC#C[CH-]C#N", "deprotonation_enthalpy_kj_per_mol": 1449}
{"substituent": "methoxycarbonyl", "molecule": "COCC#CCC(=O)OC", "product": "COCC#C[CH-]C(=O)OC", "deprotonation_enthalpy_kj_per_mol": 1464}
{"substituent": "formyl", "molecule": "COCC#CCC=O", "product": "COCC#C[CH-]C=O", "deprotonation_enthalpy_kj_per_mol": 1443}